Calculated bonds broken and formed (gas phase, 298.15 K, bond dissociation enthalpies in kJ/mol, machine-learned potential, ±2 kJ/mol)

O=CCc1ccc(C(F)(F)F)cc1 + O -> O=CCO + FC(F)(F)c1ccccc1
Broken: C-C in O=CCc1ccc(C(F)(F)F)cc1 399.1, O-H in O 496.4
Formed: C-O in O=CCO 369.5, C-H in FC(F)(F)c1ccccc1 473.1
ΔH = 895.5 - 842.6 = 52.9 kJ/mol

O=CCc1ccc(Cl)cc1 + C -> CCC=O + Clc1ccccc1
Broken: C-C in O=CCc1ccc(Cl)cc1 400.7, C-H in C 438.0
Formed: C-C in CCC=O 349.2, C-H in Clc1ccccc1 474.5
ΔH = 838.7 - 823.7 = 15.0 kJ/mol

O=CCc1ccco1 + [H][H] -> c1ccoc1 + CC=O
Broken: C-C in O=CCc1ccco1 435.5, H-H in [H][H] 435.4
Formed: C-H in c1ccoc1 501.7, C-H in CC=O 398.6
ΔH = 870.9 - 900.3 = -29.4 kJ/mol